Electron affinities of radicals, calculated (gas phase, 298.15 K, machine-learned potential, ±0.4 kcal/mol)

| radical | anion | electron affinity (kcal/mol) |
| --- | --- | --- |
| CC([CH]C(=O)O)N=O | CC([CH-]C(=O)O)N=O | 54.1 |
| CC(CC([O])=O)N=O | CC(CC(=O)[O-])N=O | 86.9 |
| CC(CC[O])N=O | CC(CC[O-])N=O | 54.0 |
| CC(C[O])N=O | CC(C[O-])N=O | 54.4 |